# Computed bonds broken and formed (isolated molecules, 298.15 K, bond dissociation enthalpies in kJ/mol, ±2 kJ/mol)

CSc1nccnn1 + chloromethane, CCl -> dimethyl sulfide, CSC + Clc1nccnn1; broken S-C in CSc1nccnn1 366.7, C-Cl in chloromethane, CCl 349.7; formed S-C in dimethyl sulfide, CSC 304.5, C-Cl in Clc1nccnn1 390.5; ΔH 716.4 - 695.0 = 21.4 kJ/mol